## Calculated acidities (gas phase, 298.15 K, ±0.5 kcal/mol)

### C=CC1CCC1C=NO

| ion formed | atom | deprotonation enthalpy (kcal/mol) |
| --- | --- | --- |
| C=CC1CCC1C=N[O-] | O | 361.1 |

### C=CC1CCCC1NC

| ion formed | atom | deprotonation enthalpy (kcal/mol) |
| --- | --- | --- |
| C=CC1CCCC1[N-]C | N | 386.4 |

### C=CC1CCCCNC1

| ion formed | atom | deprotonation enthalpy (kcal/mol) |
| --- | --- | --- |
| C=CC1CCCC[N-]C1 | N | 387.1 |

### C=CC1CCCNC1

| ion formed | atom | deprotonation enthalpy (kcal/mol) |
| --- | --- | --- |
| C=CC1CCC[N-]C1 | N | 388.1 |